## Conformers of C=C/C=N/OC(C)=O (calculated, isolated molecules, atoms numbered as in the SMILES, hydrogens last, ±0.1 kcal/mol)

conformer: shape | relative energy (kcal/mol)
- 1: C1-C2-C3-N4 -180°; C3-N4-O5-C6 -180°; N4-O5-C6-C7 0° | 0.00
- 2: C1-C2-C3-N4 179°; C3-N4-O5-C6 179°; N4-O5-C6-C7 180° | 0.25
- 3: C1-C2-C3-N4 1°; C3-N4-O5-C6 180°; N4-O5-C6-C7 0° | 3.27
- 4: C1-C2-C3-N4 0°; C3-N4-O5-C6 -180°; N4-O5-C6-C7 -179° | 3.30